Isomers, computed (isolated molecules, 298.15 K, ±1 kJ/mol)

**C13H26Si**

isomer: enthalpy above the lowest of these (kJ/mol)
- CC(C)(C)[C@@H]1CCC=C[C@H]1[Si](C)(C)C: 0.0
- CC(C)(C)[C@@H]1CCC=C[C@@H]1[Si](C)(C)C: 11.4

**C11H12FNO2**

- Cc1ccc(/C=N/OC(=O)CCF)cc1: 0.0
- Cc1ccc(/C=N\OC(=O)CCF)cc1: 8.4

**C11H20ClFO2S2**

- CC(C)(CCl)[C@@H]1CS[C@H](S(C)(=O)=O)CC[C@@H]1F: 0.0
- CC(C)(CCl)[C@@H]1CS[C@H](S(C)(=O)=O)CC[C@H]1F: 10.1
- CC(C)(CCl)[C@@H]1CS[C@@H](S(C)(=O)=O)CC[C@H]1F: 12.6
- CC(C)(CCl)[C@@H]1CS[C@@H](S(C)(=O)=O)CC[C@@H]1F: 12.9